**Geometry and vibrations of N[C@@H]1CCC[C@@H](C[C@H]2[C@@H](N)CCC[C@@H]2S(N)(=O)=O)C1, C13H27N3O2S (calculated, gas phase, Å, at the energy minimum)**

Harmonic vibrations (cm^-1): 22, 50, 52, 70, 104, 120, 139, 158, 208, 222, 232, 242, 258, 263, 290, 303, 313, 318, 342, 352, 366, 389, 413, 445, 458, 474, 485, 489, 499, 532, 561, 600, 618, 642, 686, 745, 788, 824, 836, 842, 865, 870, 877, 878, 894, 903, 920, 928, 956, 979, 993, 1006, 1028, 1046, 1058, 1067, 1080, 1094, 1094, 1110, 1124, 1131, 1144, 1147, 1164, 1167, 1188, 1197, 1205, 1220, 1247, 1276, 1284, 1294, 1296, 1305, 1312, 1323, 1346, 1351, 1358, 1361, 1370, 1380, 1383, 1389, 1392, 1395, 1403, 1407, 1412, 1419, 1430, 1447, 1484, 1487, 1490, 1496, 1502, 1504, 1507, 1520, 1597, 1655, 1656, 2973, 3000, 3007, 3012, 3016, 3024, 3026, 3026, 3027, 3038, 3046, 3052, 3062, 3069, 3069, 3071, 3080, 3088, 3090, 3106, 3117, 3479, 3491, 3508, 3563, 3576, 3639
Zero-point energy: 1088 kJ/mol
Entropy at 298.15 K (vibrations below 60 cm^-1 counted as 60): 582.4 J/(mol K)
Rotational constants (GHz): 0.458, 0.281, 0.215

46
C13H27N3O2S
N 2.373 0.868 2.351
C 1.020 1.235 1.932
C 0.417 2.470 2.594
C -0.954 2.765 1.984
C -1.892 1.563 2.099
C -1.291 0.273 1.532
C -1.291 0.261 -0.004
C -0.664 -1.016 -0.593
C -1.385 -1.547 -1.837
N -2.801 -1.745 -1.532
C -1.228 -0.596 -3.012
C 0.245 -0.463 -3.378
C 1.063 0.022 -2.184
C 0.825 -0.779 -0.901
S 1.788 -2.293 -0.838
N 3.315 -1.808 -0.494
O 1.338 -3.023 0.305
O 1.845 -2.905 -2.129
C 0.091 0.048 2.151
H 2.351 0.513 3.300
H 2.970 1.687 2.367
H 1.080 1.458 0.861
H 1.082 3.328 2.467
H 0.321 2.288 3.670
H -0.821 3.034 0.933
H -1.405 3.631 2.469
H -2.119 1.402 3.158
H -2.840 1.780 1.603
H -1.928 -0.560 1.844
H -0.784 1.147 -0.392
H -2.327 0.324 -0.339
H -0.723 -1.797 0.170
H -0.889 -2.488 -2.113
H -3.280 -2.101 -2.350
H -2.904 -2.449 -0.811
H -1.794 -0.973 -3.867
H -1.656 0.376 -2.750
H 0.370 0.240 -4.203
H 0.626 -1.429 -3.709
H 0.791 1.058 -1.967
H 2.127 0.032 -2.430
H 1.260 -0.232 -0.067
H 3.382 -1.284 0.370
H 3.776 -1.363 -1.274
H 0.549 -0.871 1.783
H -0.027 -0.083 3.233